## Tautomeric equilibria (calculated, gas phase, 298.15 K, from a machine-learned potential, ±0.4 kcal/mol)

tautomer A: tautomer B; ΔH (A to B) (kcal/mol); ΔG (A to B) (kcal/mol); B at equilibrium (%)
COc1nc(=S)o[nH]1: COc1noc(S)n1; -9.4; -9.7; >99
COc1noc(=S)[nH]1: COc1noc(S)n1; 0.3; 0.1; 46